Proton affinities (computed, isolated molecules, 298.15 K, machine-learned potential, ±0.5 kcal/mol)

FN1C=CC=CC1:

ion formed,atom,proton affinity (kcal/mol)
F[NH+]1C=CC=CC1,N,205.2

CSc1oc(C(F)(F)F)cc1[N+](=O)[O-]:

ion formed,atom,proton affinity (kcal/mol)
C[SH+]c1oc(C(F)(F)F)cc1[N+](=O)[O-],S,178.9

CC(=O)CC(N)(O)CCCl:

ion formed,atom,proton affinity (kcal/mol)
CC(=O)CC([NH3+])(O)CCCl,N,224.4
CC(=[OH+])CC(N)(O)CCCl,O,209.2

FC(F)(F)COCS:

ion formed,atom,proton affinity (kcal/mol)
FC(F)(F)COC[SH2+],S,183.5
FC(F)(F)C[OH+]CS,O,177.3

COc1cnc(C(C)c2c[nH]cn2)c(NO)c1:

ion formed,atom,proton affinity (kcal/mol)
COc1c[nH+]c(C(C)c2c[nH]cn2)c(NO)c1,N,242.3
COc1cnc(C(C)c2c[nH]c[nH+]2)c(NO)c1,N,237.1
C[OH+]c1cnc(C(C)c2c[nH]cn2)c(NO)c1,O,193.7

FC(F)COC1CN1:

ion formed,atom,proton affinity (kcal/mol)
FC(F)COC1C[NH2+]1,N,219.7
FC(F)C[OH+]C1CN1,O,187.2

CSc1cccc2cc(CO)[nH]c12:

ion formed,atom,proton affinity (kcal/mol)
C[SH+]c1cccc2cc(CO)[nH]c12,S,203.8

CC(=O)CN1C=CNC=C1:

ion formed,atom,proton affinity (kcal/mol)
CC(=O)C[NH+]1C=CNC=C1,N,230.9
CC(=O)CN1C=C[NH2+]C=C1,N,223.4
CC(=[OH+])CN1C=CNC=C1,O,215.1